# Computed tautomers (gas phase, 298.15 K, ±3 kJ/mol)

tautomer A,tautomer B,ΔH (A to B) (kJ/mol),ΔG (A to B) (kJ/mol),B at equilibrium (%)
C#CC(Cc1ccccc1)=C(O)NCCO,C#CC(Cc1ccccc1)C(=O)NCCO,-79,-78,>99
C#CC(Cc1ccccc1)C(O)=NCCO,C#CC(Cc1ccccc1)C(=O)NCCO,-66,-64,>99